A distorted molecule: computed positions (pm) and forces (nN, ±0.014); atoms in the order of the SMILES, hydrogens last

**CC(=O)c1cc(-c2ccco2)n[nH]1**

Energy above the relaxed shape: 52 zJ

21
positions, forces
C -379.3 -21.6 -21.1 -0.055 0.019 -0.027
C -293.1 -81.9 86.0 0.016 -0.020 0.044
O -338.4 -145.6 179.3 0.003 0.007 -0.012
C -147.9 -61.6 75.3 0.002 0.006 0.011
C -66.8 3.9 -15.5 -0.036 -0.042 0.020
C 63.8 -15.4 33.5 -0.124 0.110 -0.164
C 188.2 32.1 -23.0 2.349 -0.909 1.760
C 321.0 16.2 21.5 -4.802 5.839 -9.903
C 394.4 90.1 -84.3 -0.110 -1.232 1.941
C 304.9 138.6 -173.7 0.248 -0.315 0.518
O 178.1 104.2 -138.2 0.289 -0.453 0.772
N 63.4 -87.3 146.4 0.003 -0.020 0.030
N -65.2 -113.6 169.0 -0.009 0.027 -0.043
H -351.0 -61.6 -118.5 0.008 -0.002 -0.001
H -364.5 86.4 -24.5 -0.003 -0.019 0.007
H -483.4 -44.3 -0.6 0.032 0.013 -0.003
H -96.3 57.4 -104.0 -0.004 -0.001 0.007
H 353.7 -31.7 101.6 2.103 -3.071 5.142
H 501.2 102.6 -88.0 0.015 0.096 -0.152
H 314.1 196.5 -263.7 0.065 -0.028 0.056
H -94.0 -167.1 249.1 0.007 -0.003 -0.003